Computed effects of one substituent (gas phase, 298.15 K, ±1.9 kJ/mol)

**Bond dissociation enthalpy**

| substituent | molecule | product | bond dissociation enthalpy (kJ/mol) |
| --- | --- | --- | --- |
| 2-hydroxyethyl | OCCPCCO | OC[CH]PCCO + [H] | 398.4 |
| 4-cyanophenyl | N#Cc1ccc(PCCO)cc1 | N#Cc1ccc(P[CH]CO)cc1 + [H] | 404.3 |
| isopropenyl | C=C(C)PCCO | C=C(C)P[CH]CO + [H] | 405.6 |
| H | OCCP | OC[CH]P + [H] | 406.6 |
| trifluoromethoxy | OCCPOC(F)(F)F | OC[CH]POC(F)(F)F + [H] | 408.3 |

**Deprotonation enthalpy**

| substituent | molecule | product | deprotonation enthalpy (kJ/mol) |
| --- | --- | --- | --- |
| acetyl | CC(=O)CC(=O)Nc1cccc(C(F)(F)F)c1 | CC(=O)CC(=O)[N-]c1cccc(C(F)(F)F)c1 | 1404.7 |
| ethynyl | C#CCC(=O)Nc1cccc(C(F)(F)F)c1 | C#CCC(=O)[N-]c1cccc(C(F)(F)F)c1 | 1419.9 |
| methoxy | COCC(=O)Nc1cccc(C(F)(F)F)c1 | COCC(=O)[N-]c1cccc(C(F)(F)F)c1 | 1426.6 |
| aminomethyl | NCCC(=O)Nc1cccc(C(F)(F)F)c1 | NCCC(=O)[N-]c1cccc(C(F)(F)F)c1 | 1427.0 |
| cyclopropyl | O=C(CC1CC1)Nc1cccc(C(F)(F)F)c1 | O=C(CC1CC1)[N-]c1cccc(C(F)(F)F)c1 | 1427.7 |

| substituent | molecule | product | deprotonation enthalpy (kJ/mol) |
| --- | --- | --- | --- |
| methylsulfonyl | CS(=O)(=O)CC(=O)NCCN | CS(=O)(=O)CC(=O)[N-]CCN | 1440.3 |
| trifluoromethyl | NCCNC(=O)CC(F)(F)F | NCC[N-]C(=O)CC(F)(F)F | 1454.6 |
| formyl | NCCNC(=O)CC=O | NCC[N-]C(=O)CC=O | 1460.8 |
| 2-furyl | NCCNC(=O)Cc1ccco1 | NCC[N-]C(=O)Cc1ccco1 | 1476.4 |
| fluoro | NCCNC(=O)CF | NCC[N-]C(=O)CF | 1482.4 |